Computed reaction enthalpies from bond strengths (isolated molecules, 298.15 K, bond dissociation enthalpies in kJ/mol, machine-learned potential, ±1.8 kJ/mol)

ClC=CCBr + chlorine (ClCl) -> ClC=CC(Cl)Br + hydrogen chloride (Cl): ΔH -105.1 kJ/mol
  broken: C-H in ClC=CCBr 355.8, Cl-Cl in chlorine (ClCl) 242.0
  formed: C-Cl in ClC=CC(Cl)Br 271.8, H-Cl in hydrogen chloride (Cl) 431.1